**Calculated conformers (gas phase, atoms numbered as in the SMILES, hydrogens last, ±0.1 kcal/mol)**

**NC/C=C/c1cccc(C(F)(F)F)c1**

conformer: shape, relative energy (kcal/mol)
1: H15-N1-C2-C3 -67°; N1-C2-C3-C4 125°; C3-C4-C5-C6 -8°; C8-C9-C10-F11 -32°, 0.00
2: H15-N1-C2-C3 -67°; N1-C2-C3-C4 123°; C3-C4-C5-C6 10°; C8-C9-C10-F11 -88°, 0.02
3: H15-N1-C2-C3 -175°; N1-C2-C3-C4 -125°; C3-C4-C5-C6 -171°; C8-C9-C10-F11 37°, 0.05
4: H15-N1-C2-C3 52°; N1-C2-C3-C4 -116°; C3-C4-C5-C6 170°; C8-C9-C10-F11 -157°, 0.13
5: H15-N1-C2-C3 60°; N1-C2-C3-C4 0°; C3-C4-C5-C6 165°; C8-C9-C10-F11 -101°, 0.21

**NC/C=C/c1cccc(CC(=O)O)c1**

1: H15-N1-C2-C3 177°; N1-C2-C3-C4 124°; C3-C4-C5-C6 -6°; C8-C9-C10-C11 -107°; C9-C10-C11-O12 -92°, 0.00
2: H15-N1-C2-C3 65°; N1-C2-C3-C4 -123°; C3-C4-C5-C6 -165°; C8-C9-C10-C11 83°; C9-C10-C11-O12 -98°, 0.09
3: H15-N1-C2-C3 -176°; N1-C2-C3-C4 -124°; C3-C4-C5-C6 -10°; C8-C9-C10-C11 80°; C9-C10-C11-O12 -99°, 0.12
4: H15-N1-C2-C3 175°; N1-C2-C3-C4 125°; C3-C4-C5-C6 -172°; C8-C9-C10-C11 -86°; C9-C10-C11-O12 -100°, 0.20
5: H15-N1-C2-C3 69°; N1-C2-C3-C4 7°; C3-C4-C5-C6 -162°; C8-C9-C10-C11 113°; C9-C10-C11-O12 88°, 0.23

**NC/C=C\c1cccc(Cc2ccccc2)c1**

1: H18-N1-C2-C3 56°; N1-C2-C3-C4 -107°; C3-C4-C5-C6 -143°; C8-C9-C10-C11 -150°; C9-C10-C11-C12 -92°, 0.00
2: H18-N1-C2-C3 -67°; N1-C2-C3-C4 141°; C3-C4-C5-C6 -143°; C8-C9-C10-C11 -130°; C9-C10-C11-C12 -122°, 0.40
3: H18-N1-C2-C3 66°; N1-C2-C3-C4 -141°; C3-C4-C5-C6 -38°; C8-C9-C10-C11 -132°; C9-C10-C11-C12 64°, 0.53
4: H18-N1-C2-C3 60°; N1-C2-C3-C4 131°; C3-C4-C5-C6 -142°; C8-C9-C10-C11 40°; C9-C10-C11-C12 -108°, 0.70
5: H18-N1-C2-C3 -178°; N1-C2-C3-C4 -143°; C3-C4-C5-C6 -37°; C8-C9-C10-C11 -99°; C9-C10-C11-C12 -99°, 0.85

**NC/C=C\c1cccc(Cl)c1**

1: H12-N1-C2-C3 53°; N1-C2-C3-C4 92°; C3-C4-C5-C6 146°, 0.00
2: H12-N1-C2-C3 63°; N1-C2-C3-C4 -116°; C3-C4-C5-C6 -138°, 0.54
3: H12-N1-C2-C3 -65°; N1-C2-C3-C4 -108°; C3-C4-C5-C6 41°, 0.70
4: H12-N1-C2-C3 53°; N1-C2-C3-C4 -110°; C3-C4-C5-C6 -140°, 0.77
5: H12-N1-C2-C3 -59°; N1-C2-C3-C4 -2°; C3-C4-C5-C6 -90°, 3.29

**NC/C=C/c1cccc(Oc2ccccc2)c1**

1: H18-N1-C2-C3 -65°; N1-C2-C3-C4 -117°; C3-C4-C5-C6 168°; C8-C9-O10-C11 -153°; C9-O10-C11-C12 -134°, 0.00
2: H18-N1-C2-C3 66°; N1-C2-C3-C4 -123°; C3-C4-C5-C6 -168°; C8-C9-O10-C11 -42°; C9-O10-C11-C12 -37°, 0.18
3: H18-N1-C2-C3 66°; N1-C2-C3-C4 -124°; C3-C4-C5-C6 12°; C8-C9-O10-C11 149°; C9-O10-C11-C12 -46°, 0.20
4: H18-N1-C2-C3 66°; N1-C2-C3-C4 -123°; C3-C4-C5-C6 13°; C8-C9-O10-C11 -137°; C9-O10-C11-C12 -149°, 0.20
5: H18-N1-C2-C3 175°; N1-C2-C3-C4 125°; C3-C4-C5-C6 -7°; C8-C9-O10-C11 -130°; C9-O10-C11-C12 27°, 0.21

**NC/C=C\c1cccc(Oc2ccccc2)c1**

1: H18-N1-C2-C3 172°; N1-C2-C3-C4 -108°; C3-C4-C5-C6 -145°; C8-C9-O10-C11 156°; C9-O10-C11-C12 -59°, 0.00
2: H18-N1-C2-C3 55°; N1-C2-C3-C4 -134°; C3-C4-C5-C6 143°; C8-C9-O10-C11 -153°; C9-O10-C11-C12 49°, 0.10
3: H18-N1-C2-C3 61°; N1-C2-C3-C4 138°; C3-C4-C5-C6 -145°; C8-C9-O10-C11 153°; C9-O10-C11-C12 131°, 0.11
4: H18-N1-C2-C3 -177°; N1-C2-C3-C4 -141°; C3-C4-C5-C6 -39°; C8-C9-O10-C11 -38°; C9-O10-C11-C12 -42°, 0.82
5: H18-N1-C2-C3 50°; N1-C2-C3-C4 -106°; C3-C4-C5-C6 40°; C8-C9-O10-C11 142°; C9-O10-C11-C12 146°, 1.34